Enthalpies of isomers, calculated (gas phase, 298.15 K):

C15H13NO2 (±1.2 kJ/mol):

isomer: relative enthalpy (kJ/mol)
C/C(=C/c1ccc([N+](=O)[O-])cc1)c1ccccc1: 0.0
C/C(=C\c1ccc([N+](=O)[O-])cc1)c1ccccc1: 2.7

C13H15ClO (±1 kJ/mol):

COc1ccc([C@H]2C=CCC[C@H]2Cl)cc1: 4.9
COc1ccc([C@H]2C=CCC[C@@H]2Cl)cc1: 0.0

C5H10FNO2 (±1.7 kJ/mol):

CC(=O)NC[C@H](F)CO: 0.0
CC(=O)C[C@](N)(O)CF: 34.0
COCCNC(=O)CF: 76.2

C14H12ClN3O3 (±4 kJ/mol):

O=C(Nc1cccc2c1CCO2)c1cnc(Cl)cc1NO: 0.0
C#Cc1nc(Cl)c(NC(C)=O)c2cc(OC)c(NO)cc12: 163.3

C4H9FO2S (±0.8 kJ/mol):

CS[C@H](O)[C@H](O)CF: 1.0
CS[C@H](O)[C@@H](O)CF: 0.0

C5H5NO (±0.7 kJ/mol):

C#C/C=C\C(N)=O: 3.5
C#C/C=C/C(N)=O: 0.0

C13H22N4O2S (±1.3 kJ/mol):

CC(C)(C)[C@H]1NCC[C@@H]1/C=C/c1nc[nH]c1S(N)(=O)=O: 0.0
CC(C)(C)[C@H]1NCC[C@H]1/C=C\c1nc[nH]c1S(N)(=O)=O: 13.8
CC(C)(C)[C@H]1NCC[C@@H]1/C=C\c1nc[nH]c1S(N)(=O)=O: 1.4
CC(C)(C)[C@H]1NCC[C@H]1/C=C/c1nc[nH]c1S(N)(=O)=O: 2.5

C2H6O3Si (±1.2 kJ/mol):

[SiH3][C@H]1COOO1: 647.1
CO[SiH2]C(=O)O: 0.0
[SiH3][C@H]1OCOO1: 452.4
O=C(O)OC[SiH3]: 83.4